Bond dissociation enthalpies (calculated, isolated molecules, 298.15 K, ±0.017 eV)

BCCC(C)=O

| bond | radicals formed | bond dissociation enthalpy (eV) |
| --- | --- | --- |
| B-H | [BH]CCC(C)=O + [H] (hydrogen atom) | 4.514 |
| C-B | [BH2] + [CH2]CC(C)=O | 4.463 |
| C-H | BCCC([CH2])=O + [H] (hydrogen atom) | 4.181 |
| C-H | B[CH]CC(C)=O + [H] (hydrogen atom) | 3.894 |
| C-H | BC[CH]C(C)=O + [H] (hydrogen atom) | 3.858 |
| C-C | BCC[C]=O + [CH3] (methyl radical) | 3.661 |
| C-C | BC[CH2] + C[C]=O (acetyl radical) | 3.591 |
| C-C | B[CH2] + [CH2]C(C)=O | 3.258 |

BCCF

| bond | radicals formed | bond dissociation enthalpy (eV) |
| --- | --- | --- |
| C-F | BC[CH2] + [F] (fluorine atom) | 4.890 |
| C-B | [BH2] + [CH2]CF | 4.530 |
| B-H | [BH]CCF + [H] (hydrogen atom) | 4.517 |
| C-H | BC[CH]F + [H] (hydrogen atom) | 4.283 |
| C-H | B[CH]CF + [H] (hydrogen atom) | 3.945 |
| C-C | B[CH2] + [CH2]F | 3.627 |

BCCN

| bond | radicals formed | bond dissociation enthalpy (eV) |
| --- | --- | --- |
| B-H | [BH]CCN + [H] (hydrogen atom) | 4.493 |
| C-B | [BH2] + [CH2]CN | 4.471 |
| N-H | BCC[NH] + [H] (hydrogen atom) | 4.305 |
| C-H | B[CH]CN + [H] (hydrogen atom) | 3.884 |
| C-N | BC[CH2] + [NH2] (amino radical) | 3.667 |
| C-H | BC[CH]N + [H] (hydrogen atom) | 3.486 |
| C-C | B[CH2] + [CH2]N | 3.172 |

BCCO

| bond | radicals formed | bond dissociation enthalpy (eV) |
| --- | --- | --- |
| O-H | BCC[O] + [H] (hydrogen atom) | 4.590 |
| B-H | [BH]CCO + [H] (hydrogen atom) | 4.496 |
| C-B | [BH2] + [CH2]CO | 4.483 |
| C-O | BC[CH2] + [OH] (hydroxyl radical) | 4.053 |
| C-H | B[CH]CO + [H] (hydrogen atom) | 3.905 |
| C-H | BC[CH]O + [H] (hydrogen atom) | 3.735 |
| C-C | B[CH2] + [CH2]O | 3.374 |

BCCOC

| bond | radicals formed | bond dissociation enthalpy (eV) |
| --- | --- | --- |
| C-B | [BH2] + [CH2]COC | 4.516 |
| B-H | [BH]CCOC + [H] (hydrogen atom) | 4.513 |
| C-H | BCCO[CH2] + [H] (hydrogen atom) | 4.175 |
| C-H | B[CH]COC + [H] (hydrogen atom) | 3.912 |
| C-H | BC[CH]OC + [H] (hydrogen atom) | 3.789 |
| C-O | BC[CH2] + C[O] (methoxy radical) | 3.706 |
| C-O | BCC[O] + [CH3] (methyl radical) | 3.683 |
| C-C | B[CH2] + [CH2]OC | 3.390 |

BCCc1ccccc1

| bond | radicals formed | bond dissociation enthalpy (eV) |
| --- | --- | --- |
| C-H | BCCc1cc[c]cc1 + [H] (hydrogen atom) | 4.896 |
| C-H | BCCc1c[c]ccc1 + [H] (hydrogen atom) | 4.876 |
| C-H | BCCc1[c]cccc1 + [H] (hydrogen atom) | 4.874 |
| B-H | [BH]CCc1ccccc1 + [H] (hydrogen atom) | 4.517 |
| C-B | [BH2] + [CH2]Cc1ccccc1 | 4.467 |
| C-C | BC[CH2] + [c]1ccccc1 (phenyl radical) | 4.397 |
| C-H | B[CH]Cc1ccccc1 + [H] (hydrogen atom) | 3.866 |
| C-H | BC[CH]c1ccccc1 + [H] (hydrogen atom) | 3.584 |
| C-C | B[CH2] + [CH2]c1ccccc1 (benzyl radical) | 2.952 |

BCN

| bond | radicals formed | bond dissociation enthalpy (eV) |
| --- | --- | --- |
| B-H | [BH]CN + [H] (hydrogen atom) | 4.525 |
| N-H | BC[NH] + [H] (hydrogen atom) | 4.269 |
| C-B | [BH2] + [CH2]N | 4.097 |
| C-N | B[CH2] + [NH2] (amino radical) | 3.267 |
| C-H | B[CH]N + [H] (hydrogen atom) | 2.957 |

BCN(C)C

| bond | radicals formed | bond dissociation enthalpy (eV) |
| --- | --- | --- |
| B-H | [BH]CN(C)C + [H] (hydrogen atom) | 4.525 |
| C-B | [BH2] + [CH2]N(C)C | 4.064 |
| C-H | BCN([CH2])C + [H] (hydrogen atom) | 4.004 |
| C-N | BC[N]C + [CH3] (methyl radical) | 3.352 |
| C-N | B[CH2] + C[N]C | 3.011 |
| C-H | B[CH]N(C)C + [H] (hydrogen atom) | 2.915 |